**Calculated deprotonation enthalpies of C#CCCCl (gas phase, 298.15 K, from a machine-learned potential, ±1.7 kJ/mol)**

| ion formed | atom | deprotonation enthalpy (kJ/mol) |
| --- | --- | --- |
| [C-]#CCCCl | C | 1561.3 |